# Calculated bond dissociation enthalpy by substituent (gas phase, 298.15 K, from a machine-learned potential, ±2 kJ/mol)

substituent     molecule                  product                         bond dissociation enthalpy (kJ/mol)
trimethylsilyl  C[Si](C)(C)C(O)(O)CC1CO1  C[Si](C)(C)[C](O)CC1CO1 + [OH]  383
H               OC(O)CC1CO1               [OH] + O[CH]CC1CO1              412
chloromethyl    OC(O)(CCl)CC1CO1          [OH] + O[C](CCl)CC1CO1          416
dimethylamino   CN(C)C(O)(O)CC1CO1        CN(C)[C](O)CC1CO1 + [OH]        417
amino           NC(O)(O)CC1CO1            N[C](O)CC1CO1 + [OH]            419
allyl           C=CCC(O)(O)CC1CO1         C=CC[C](O)CC1CO1 + [OH]         421
fluoro          OC(O)(F)CC1CO1            [OH] + O[C](F)CC1CO1            451